## Deprotonation enthalpies, calculated (gas phase, 298.15 K, machine-learned potential, ±2 kJ/mol)

### N#Cc1cccc2cc(Br)[nH]c12

{"ion_formed": "N#Cc1cccc2cc(Br)[n-]c12", "atom": "N", "deprotonation_enthalpy_kj_per_mol": 1378}

### N#Cc1cccc2cc(C(=O)O)[nH]c12

{"ion_formed": "N#Cc1cccc2cc(C(=O)[O-])[nH]c12", "atom": "O", "deprotonation_enthalpy_kj_per_mol": 1371}
{"ion_formed": "N#Cc1cccc2cc(C(=O)O)[n-]c12", "atom": "N", "deprotonation_enthalpy_kj_per_mol": 1394}

### N#Cc1cccc2cc(C(F)(F)F)[nH]c12

{"ion_formed": "N#Cc1cccc2cc(C(F)(F)F)[n-]c12", "atom": "N", "deprotonation_enthalpy_kj_per_mol": 1371}

### N#Cc1cccc2cc(C3CC3)[nH]c12

{"ion_formed": "N#Cc1cccc2cc(C3CC3)[n-]c12", "atom": "N", "deprotonation_enthalpy_kj_per_mol": 1409}

### N#Cc1cccc2cc(CO)[nH]c12

{"ion_formed": "N#Cc1cccc2cc(CO)[n-]c12", "atom": "N", "deprotonation_enthalpy_kj_per_mol": 1393}
{"ion_formed": "N#Cc1cccc2cc(C[O-])[nH]c12", "atom": "O", "deprotonation_enthalpy_kj_per_mol": 1477}

### N#Cc1cccc2cc([N+](=O)[O-])[nH]c12

{"ion_formed": "N#Cc1cccc2cc([N+](=O)[O-])[n-]c12", "atom": "N", "deprotonation_enthalpy_kj_per_mol": 1352}

### NC(=O)c1cc2cccc(-c3ccccc3)c2[nH]1

{"ion_formed": "NC(=O)c1cc2cccc(-c3ccccc3)c2[n-]1", "atom": "N", "deprotonation_enthalpy_kj_per_mol": 1407}
{"ion_formed": "[NH-]C(=O)c1cc2cccc(-c3ccccc3)c2[nH]1", "atom": "N", "deprotonation_enthalpy_kj_per_mol": 1456}

### NC(=O)c1cc2cccc(C3CC3)c2[nH]1

{"ion_formed": "NC(=O)c1cc2cccc(C3CC3)c2[n-]1", "atom": "N", "deprotonation_enthalpy_kj_per_mol": 1415}
{"ion_formed": "[NH-]C(=O)c1cc2cccc(C3CC3)c2[nH]1", "atom": "N", "deprotonation_enthalpy_kj_per_mol": 1462}

### NC(=O)c1cc2cccc(CO)c2[nH]1

{"ion_formed": "NC(=O)c1cc2cccc(CO)c2[n-]1", "atom": "N", "deprotonation_enthalpy_kj_per_mol": 1392}
{"ion_formed": "[NH-]C(=O)c1cc2cccc(CO)c2[nH]1", "atom": "N", "deprotonation_enthalpy_kj_per_mol": 1460}

### NC(=O)c1cc2cccc(Cl)c2[nH]1

{"ion_formed": "NC(=O)c1cc2cccc(Cl)c2[n-]1", "atom": "N", "deprotonation_enthalpy_kj_per_mol": 1401}
{"ion_formed": "[NH-]C(=O)c1cc2cccc(Cl)c2[nH]1", "atom": "N", "deprotonation_enthalpy_kj_per_mol": 1448}

### NC(=O)c1cc2cccc(N)c2[nH]1

{"ion_formed": "NC(=O)c1cc2cccc(N)c2[n-]1", "atom": "N", "deprotonation_enthalpy_kj_per_mol": 1410}
{"ion_formed": "[NH-]C(=O)c1cc2cccc(N)c2[nH]1", "atom": "N", "deprotonation_enthalpy_kj_per_mol": 1462}
{"ion_formed": "[NH-]c1cccc2cc(C(N)=O)[nH]c12", "atom": "N", "deprotonation_enthalpy_kj_per_mol": 1493}